## Bonds broken and formed (computed, isolated molecules, 298.15 K, bond dissociation enthalpies in kJ/mol, machine-learned potential, ±2 kJ/mol)

CC(C)CNC(=O)COS(=O)(=O)O + ClCl → CC(C)Cl + O=C(COS(=O)(=O)O)NCCl
Broken: C-C in CC(C)CNC(=O)COS(=O)(=O)O 352.0, Cl-Cl in ClCl 242.0
Formed: C-Cl in CC(C)Cl 356.8, C-Cl in O=C(COS(=O)(=O)O)NCCl 323.5
ΔH = 594.0 - 680.3 = -86.3 kJ/mol

CC(C)CNC(=O)COS(C)(=O)=O + S → CC(C)CNC(=O)CS + CS(=O)(=O)O
Broken: C-O in CC(C)CNC(=O)COS(C)(=O)=O 353.2, S-H in S 380.5
Formed: C-S in CC(C)CNC(=O)CS 300.8, O-H in CS(=O)(=O)O 452.1
ΔH = 733.7 - 752.9 = -19.2 kJ/mol

CC(C)CNC(=O)CS + CCl → CCNC(=O)CS + CC(C)Cl
Broken: C-C in CC(C)CNC(=O)CS 344.2, C-Cl in CCl 349.7
Formed: C-C in CCNC(=O)CS 349.7, C-Cl in CC(C)Cl 356.8
ΔH = 693.9 - 706.5 = -12.6 kJ/mol